Computed forces (±0.2 kcal/mol/Å), one bond to hydrogen stretched or pressed. Atoms in the order of the SMILES, hydrogens last

molecule	bond	relaxed length (Å)	length (Å)	force on H, away from its neighbour (kcal/mol/Å)	energy above the relaxed shape (kcal/mol)
CC(=O)N[C@H](N)c1ccccc1	C1–H15	1.087	1.000	87.7	3.5
COC[C@H](O)COP(=O)(OC)OC	C13–H28	1.088	1.001	86.0	3.4
CO[C@H](C)N=[N+]=[N-]	C4–H12	1.087	1.000	87.3	3.5